Proton affinities, computed (isolated molecules, 298.15 K, from a machine-learned potential, ±0.02 eV):

**C[Si](C)(C)C1OC1c1ccc(N)cc1**

ion formed: atom, proton affinity (eV)
C[Si](C)(C)C1OC1c1ccc([NH3+])cc1: N, 9.205

**Cc1ccc(C2OC2C(N)=O)cc1**

Cc1ccc(C2OC2C(N)=[OH+])cc1: O, 9.133

**Cc1ccc(C2OC2C2CO2)cc1**

Cc1ccc(C2OC2C2C[OH+]2)cc1: O, 8.551

**Cc1ccc(C2OC2N(C)C)cc1**

Cc1ccc(C2OC2[NH+](C)C)cc1: N, 9.915

**FC(F)C1OC1Cc1ccccc1**

FC(F)C1[OH+]C1Cc1ccccc1: O, 8.377

**FC1OC1Cl**

FC1[OH+]C1Cl: O, 7.248